Electron affinities of radicals (computed, gas phase, 298.15 K, machine-learned potential, ±0.03 eV)

radical	anion	electron affinity (eV)
O=C([N]c1cccnc1)c1cc(C(F)F)cnn1	O=C([N-]c1cccnc1)c1cc(C(F)F)cnn1	3.406